Bond dissociation enthalpies, computed (isolated molecules, 298.15 K, some bonds left out, machine-learned potential, ±1.8 kJ/mol):

C1CC2SC2CN1

bond,radicals formed,bond dissociation enthalpy (kJ/mol)
C-H,C1CC2S[C]2CN1 + hydrogen atom ([H]),418
C-H,C1C[C]2SC2CN1 + hydrogen atom ([H]),413
N-H,C1CC2SC2C[N]1 + hydrogen atom ([H]),399
C-H,[CH]1CC2SC2CN1 + hydrogen atom ([H]),385

SCCCCCl

bond,radicals formed,bond dissociation enthalpy (kJ/mol)
C-H,SCC[CH]CCl + hydrogen atom ([H]),412
C-H,SC[CH]CCCl + hydrogen atom ([H]),410
C-H,SCCC[CH]Cl + hydrogen atom ([H]),407
C-H,S[CH]CCCCl + hydrogen atom ([H]),393
C-C,[CH2]CCS + [CH2]Cl,371
C-C,[CH2]CS + [CH2]CCl,370
S-H,[S]CCCCCl + hydrogen atom ([H]),363
C-Cl,[CH2]CCCS + chlorine atom ([Cl]),356
C-C,[CH2]S + [CH2]CCCl,350
C-S,sulfanyl radical ([SH]) + [CH2]CCCCl,313

C=COS(=O)(=O)O

bond,radicals formed,bond dissociation enthalpy (kJ/mol)
C-H,[CH]=COS(=O)(=O)O + hydrogen atom ([H]),480
C-H,C=[C]OS(=O)(=O)O + hydrogen atom ([H]),475
O-H,C=COS([O])(=O)=O + hydrogen atom ([H]),459
C-O,vinyl radical ([CH]=C) + [O]S(=O)(=O)O,419
O-S,C=CO[S](=O)=O + hydroxyl radical ([OH]),387
O-S,C=C[O] + O=[S](=O)O,248

CSC1COC(=O)C1

bond,radicals formed,bond dissociation enthalpy (kJ/mol)
C-H,CSC1[CH]OC(=O)C1 + hydrogen atom ([H]),399
C-H,[CH2]SC1COC(=O)C1 + hydrogen atom ([H]),394
C-H,CSC1[CH]C(=O)OC1 + hydrogen atom ([H]),394
C-H,CS[C]1COC(=O)C1 + hydrogen atom ([H]),386
C-S,methyl radical ([CH3]) + O=C1CC([S])CO1,313
C-S,C[S] + O=C1C[CH]CO1,296